Conformers, calculated (gas phase, atoms numbered as in the SMILES, hydrogens last, ±0.4 kJ/mol)

CN(C)[C@H]1C[C@@]2(CC(=O)c3cccc(F)c3[N+](=O)[O-])CNC[C@H]2N1

conformer	shape	ΔE (kJ/mol)
1	C1-N2-C4-C5 56°; C5-C6-C7-C8 68°; C6-C7-C8-O9 8°; C7-C8-C10-C11 -30°; C14-C16-N17-O18 -68°	0.00
2	C1-N2-C4-C5 178°; C5-C6-C7-C8 64°; C6-C7-C8-O9 0°; C7-C8-C10-C11 -63°; C14-C16-N17-O18 -48°	3.96
3	C1-N2-C4-C5 55°; C5-C6-C7-C8 62°; C6-C7-C8-O9 -93°; C7-C8-C10-C11 45°; C14-C16-N17-O18 60°	3.97
4	C1-N2-C4-C5 -56°; C5-C6-C7-C8 60°; C6-C7-C8-O9 -95°; C7-C8-C10-C11 40°; C14-C16-N17-O18 63°	5.48
5	C1-N2-C4-C5 64°; C5-C6-C7-C8 70°; C6-C7-C8-O9 88°; C7-C8-C10-C11 -44°; C14-C16-N17-O18 -62°	6.56

COC(=O)[C@H]1CN[C@H]2O[C@H](NC(=O)[C@@H]3CCCOC3)[C@@]21Cl

conformer	shape	ΔE (kJ/mol)
1	C1-O2-C3-O4 -1°; O2-C3-C5-C6 -178°; O9-C10-N11-C12 175°; C10-N11-C12-O13 -174°; N11-C12-C14-C15 -99°; C12 on C14 equatorial	0.00
2	C1-O2-C3-O4 -3°; O2-C3-C5-C6 -177°; O9-C10-N11-C12 164°; C10-N11-C12-O13 8°; N11-C12-C14-C15 -127°; C12 on C14 equatorial	3.90
3	C1-O2-C3-O4 -3°; O2-C3-C5-C6 -172°; O9-C10-N11-C12 144°; C10-N11-C12-O13 -178°; N11-C12-C14-C15 -165°; C12 on C14 equatorial	9.31
4	C1-O2-C3-O4 -3°; O2-C3-C5-C6 -177°; O9-C10-N11-C12 167°; C10-N11-C12-O13 9°; N11-C12-C14-C15 98°; C12 on C14 equatorial	10.81

C=C[C@H](CC#N)N/C=C/B(O)O

conformer	shape	ΔE (kJ/mol)
1	C1-C2-C3-C4 -115°; C2-C3-C4-C5 -59°; C2-C3-N7-C8 -165°; C3-N7-C8-C9 9°; C8-C9-B10-O11 1°	0.00
2	C1-C2-C3-C4 -114°; C2-C3-C4-C5 -60°; C2-C3-N7-C8 -166°; C3-N7-C8-C9 10°; C8-C9-B10-O11 180°	9.82
3	C1-C2-C3-C4 -113°; C2-C3-C4-C5 -62°; C2-C3-N7-C8 -166°; C3-N7-C8-C9 -154°; C8-C9-B10-O11 180°	17.40
4	C1-C2-C3-C4 -114°; C2-C3-C4-C5 62°; C2-C3-N7-C8 -72°; C3-N7-C8-C9 -12°; C8-C9-B10-O11 -180°	18.15